## Vibrations of CC(C)(C)CC(=O)c1cccc(Br)c1, C12H15BrO, calculated (isolated molecules, harmonic)

Harmonic vibrations (cm^-1): 25, 39, 73, 124, 138, 169, 185, 228, 242, 260, 283, 297, 309, 336, 339, 395, 403, 423, 448, 464, 495, 600, 657, 695, 714, 776, 806, 842, 888, 927, 937, 951, 952, 957, 964, 1009, 1013, 1030, 1061, 1065, 1094, 1124, 1182, 1190, 1209, 1264, 1295, 1306, 1324, 1334, 1390, 1400, 1401, 1428, 1442, 1452, 1485, 1494, 1499, 1509, 1511, 1517, 1531, 1614, 1636, 1747, 3008, 3021, 3026, 3031, 3048, 3093, 3096, 3096, 3105, 3139, 3142, 3195, 3213, 3218, 3219
Zero-point energy: 631.3 kJ/mol
Entropy at 298.15 K (vibrations below 60 cm^-1 counted as 60): 504.2 J/(mol K)
Rotational constants (GHz): 0.916, 0.223, 0.187